Enthalpies of homolysis (calculated, gas phase, 298.15 K, some bonds left out, from a machine-learned potential, ±0.6 kcal/mol)

N#Cc1cc([N+](=O)[O-])oc1Cc1ccccc1

bond	radicals formed	enthalpy of homolysis (kcal/mol)
C-C	[C]#N + O=[N+]([O-])c1c[c]c(Cc2ccccc2)o1	139.6
C-C	N#Cc1[c]oc([N+](=O)[O-])c1 + [CH2]c1ccccc1	105.4
C-C	[CH2]c1oc([N+](=O)[O-])cc1C#N + [c]1ccccc1	87.4
C-H	N#Cc1[c]c([N+](=O)[O-])oc1Cc1ccccc1 + [H]	123.5
C-H	N#Cc1cc([N+](=O)[O-])oc1[CH]c1ccccc1 + [H]	77.5
C-H	N#Cc1cc([N+](=O)[O-])oc1Cc1[c]cccc1 + [H]	113.2
C-H	N#Cc1cc([N+](=O)[O-])oc1Cc1c[c]ccc1 + [H]	113.0
C-H	N#Cc1cc([N+](=O)[O-])oc1Cc1cc[c]cc1 + [H]	113.2

N#Cc1ccoc1CO

bond	radicals formed	enthalpy of homolysis (kcal/mol)
C-C	[C]#N + OCc1[c]cco1	140.8
C-C	N#Cc1[c]occ1 + [CH2]O	109.7
C-O	[CH2]c1occc1C#N + [OH]	76.2
C-H	N#Cc1[c]coc1CO + [H]	121.6
C-H	N#Cc1c[c]oc1CO + [H]	120.8
C-H	N#Cc1ccoc1[CH]O + [H]	79.2
O-H	N#Cc1ccoc1C[O] + [H]	106.7

N#Cc1oc(C2CC2)cc1O

bond	radicals formed	enthalpy of homolysis (kcal/mol)
C-C	[C]#N + Oc1[c]oc(C2CC2)c1	140.5
C-C	N#Cc1o[c]cc1O + [CH]1CC1	122.7
C-O	N#Cc1[c]cc(C2CC2)o1 + [OH]	115.8
C-H	N#Cc1oc([C]2CC2)cc1O + [H]	95.1
C-H	N#Cc1oc(C2[CH]C2)cc1O + [H]	108.9
C-H	N#Cc1oc(C2CC2)[c]c1O + [H]	121.5
O-H	N#Cc1oc(C2CC2)cc1[O] + [H]	83.0

NC(=O)c1cc(C(F)(F)F)c(Cl)o1

bond	radicals formed	enthalpy of homolysis (kcal/mol)
C-N	[NH2] + O=[C]c1cc(C(F)(F)F)c(Cl)o1	101.2
C-C	N[C]=O + FC(F)(F)c1c[c]oc1Cl	110.5
C-C	NC(=O)c1c[c]c(Cl)o1 + F[C](F)F	115.7
C-F	NC(=O)c1cc([C](F)F)c(Cl)o1 + [F]	120.3
C-Cl	NC(=O)c1cc(C(F)(F)F)[c]o1 + [Cl]	100.5
N-H	[NH]C(=O)c1cc(C(F)(F)F)c(Cl)o1 + [H]	113.6
C-H	NC(=O)c1[c]c(C(F)(F)F)c(Cl)o1 + [H]	122.9

NC(=O)c1cc(C2CC2)c(-c2ccccc2)o1

bond	radicals formed	enthalpy of homolysis (kcal/mol)
C-N	[NH2] + O=[C]c1cc(C2CC2)c(-c2ccccc2)o1	100.1
C-C	N[C]=O + [c]1cc(C2CC2)c(-c2ccccc2)o1	110.1
C-C	NC(=O)c1c[c]c(-c2ccccc2)o1 + [CH]1CC1	119.1
C-C	NC(=O)c1cc(C2CC2)[c]o1 + [c]1ccccc1	127.7
N-H	[NH]C(=O)c1cc(C2CC2)c(-c2ccccc2)o1 + [H]	112.4
C-H	NC(=O)c1[c]c(C2CC2)c(-c2ccccc2)o1 + [H]	121.2
C-H	NC(=O)c1cc([C]2CC2)c(-c2ccccc2)o1 + [H]	97.4
C-H	NC(=O)c1cc(C2[CH]C2)c(-c2ccccc2)o1 + [H]	109.1
C-H	NC(=O)c1cc(C2CC2)c(-c2[c]cccc2)o1 + [H]	113.3
C-H	NC(=O)c1cc(C2CC2)c(-c2c[c]ccc2)o1 + [H]	112.7
C-H	NC(=O)c1cc(C2CC2)c(-c2cc[c]cc2)o1 + [H]	113.0

NC(=O)c1cc(F)c(C(N)=O)o1

bond	radicals formed	enthalpy of homolysis (kcal/mol)
C-N	[NH2] + NC(=O)c1oc([C]=O)cc1F	102.4
C-C	N[C]=O + NC(=O)c1o[c]cc1F	110.0
C-F	NC(=O)c1[c]cc(C(N)=O)o1 + [F]	128.0
C-C	NC(=O)c1cc(F)[c]o1 + N[C]=O	110.8
C-N	NC(=O)c1cc(F)c([C]=O)o1 + [NH2]	100.3
N-H	[NH]C(=O)c1cc(F)c(C(N)=O)o1 + [H]	114.3
C-H	NC(=O)c1[c]c(F)c(C(N)=O)o1 + [H]	123.1
N-H	[NH]C(=O)c1oc(C(N)=O)cc1F + [H]	113.5